Binding of pairs of molecules (calculated, gas phase, best geometry found, against the relaxed molecules far apart, machine-learned potential, ±0.4 kJ/mol):

pair: energy gained on contact (kJ/mol) | closest contact
O=C/C=C/Cl with CN(C)C: 23.1 | H···N 2.19 Å
C[C@@H](Br)CF with c1cc[nH]c1: 23.6 | F···H 2.49 Å
C/C(CO)=N/O with ClC(Cl)Cl: 24.3 | N···H 2.27 Å
N/C=C/C(=O)O with C=O: 37.1 | H···O 1.81 Å